**Computed proton affinities (gas phase, 298.15 K, ±0.5 kcal/mol)**

CC(=O)OC1CCN(S)C1:

ion formed,atom,proton affinity (kcal/mol)
CC(=O)OC1CC[NH+](S)C1,N,222.2
CC(=[OH+])OC1CCN(S)C1,O,199.0
CC(=O)OC1CCN([SH2+])C1,S,197.9
CC(=O)[OH+]C1CCN(S)C1,O,186.3

c1ccc(SCc2ccccn2)cc1:

ion formed,atom,proton affinity (kcal/mol)
c1ccc(SCc2cccc[nH+]2)cc1,N,229.9

O=C(CC1CC1)Nc1cccc([N+](=O)[O-])c1:

ion formed,atom,proton affinity (kcal/mol)
O=[N+]([O-])c1cccc(NC(=[OH+])CC2CC2)c1,O,210.1

C#CCOC(=O)NCC(F)(F)F:

ion formed,atom,proton affinity (kcal/mol)
C#CCOC(=[OH+])NCC(F)(F)F,O,200.5
C#CC[OH+]C(=O)NCC(F)(F)F,O,173.5

COc1ccc(-n2cccc2)cc1:

ion formed,atom,proton affinity (kcal/mol)
C[OH+]c1ccc(-n2cccc2)cc1,O,186.9

CC(C)CC=CC(=O)CC(N)=O:

ion formed,atom,proton affinity (kcal/mol)
CC(C)CC=CC(=O)CC(N)=[OH+],O,219.6

N#CCNC(=O)NCC=O:

ion formed,atom,proton affinity (kcal/mol)
N#CCNC(=[OH+])NCC=O,O,209.5

COC(=O)C(N)C(=O)OCC(N)=O:

ion formed,atom,proton affinity (kcal/mol)
COC(=O)C([NH3+])C(=O)OCC(N)=O,N,226.6
COC(=O)C(N)C(=O)OCC(N)=[OH+],O,218.1
COC(=[OH+])C(N)C(=O)OCC(N)=O,O,213.9
COC(=O)C(N)C(=[OH+])OCC(N)=O,O,208.5

O=CCC=NCc1ccccc1:

ion formed,atom,proton affinity (kcal/mol)
O=CCC=[NH+]Cc1ccccc1,N,229.8

N#Cc1cscc1C=O:

ion formed,atom,proton affinity (kcal/mol)
[NH+]#Cc1cscc1C=O,N,195.5
N#Cc1cscc1C=[OH+],O,195.2

O=C1OC(S)CC1F:

ion formed,atom,proton affinity (kcal/mol)
[OH+]=C1OC(S)CC1F,O,192.8
O=C1OC([SH2+])CC1F,S,180.2
O=C1[OH+]C(S)CC1F,O,173.9